# Conformers (calculated, gas phase, atoms numbered as in the SMILES, hydrogens last, ±0.4 kJ/mol)

## CCSSCP(C)C

| conformer | shape | energy above the lowest (kJ/mol) |
| --- | --- | --- |
| 1 | C1-C2-S3-S4 60°; C2-S3-S4-C5 90°; S3-S4-C5-P6 -76°; S4-C5-P6-C7 -172° | 0.00 |
| 2 | C1-C2-S3-S4 -66°; C2-S3-S4-C5 96°; S3-S4-C5-P6 95°; S4-C5-P6-C7 -49° | 1.85 |
| 3 | C1-C2-S3-S4 -66°; C2-S3-S4-C5 -88°; S3-S4-C5-P6 -94°; S4-C5-P6-C7 -54° | 1.90 |
| 4 | C1-C2-S3-S4 -63°; C2-S3-S4-C5 95°; S3-S4-C5-P6 -177°; S4-C5-P6-C7 53° | 2.65 |
| 5 | C1-C2-S3-S4 179°; C2-S3-S4-C5 84°; S3-S4-C5-P6 -180°; S4-C5-P6-C7 -51° | 4.64 |

## CCSSCS

| conformer | shape | energy above the lowest (kJ/mol) |
| --- | --- | --- |
| 1 | C1-C2-S3-S4 67°; C2-S3-S4-C5 98°; S3-S4-C5-S6 -61°; S4-C5-S6-H14 71° | 0.00 |
| 2 | C1-C2-S3-S4 -67°; C2-S3-S4-C5 -85°; S3-S4-C5-S6 -64°; S4-C5-S6-H14 60° | 1.18 |
| 3 | C1-C2-S3-S4 67°; C2-S3-S4-C5 87°; S3-S4-C5-S6 176°; S4-C5-S6-H14 -67° | 1.35 |
| 4 | C1-C2-S3-S4 -63°; C2-S3-S4-C5 94°; S3-S4-C5-S6 62°; S4-C5-S6-H14 -62° | 1.93 |
| 5 | C1-C2-S3-S4 -64°; C2-S3-S4-C5 95°; S3-S4-C5-S6 -179°; S4-C5-S6-H14 66° | 2.00 |

## CCSSCc1ccc(F)cc1

| conformer | shape | energy above the lowest (kJ/mol) |
| --- | --- | --- |
| 1 | C1-C2-S3-S4 -62°; C2-S3-S4-C5 -90°; S3-S4-C5-C6 60°; S4-C5-C6-C7 -103° | 0.00 |
| 2 | C1-C2-S3-S4 -72°; C2-S3-S4-C5 109°; S3-S4-C5-C6 -69°; S4-C5-C6-C7 -76° | 6.17 |
| 3 | C1-C2-S3-S4 67°; C2-S3-S4-C5 87°; S3-S4-C5-C6 65°; S4-C5-C6-C7 -100° | 7.32 |
| 4 | C1-C2-S3-S4 68°; C2-S3-S4-C5 86°; S3-S4-C5-C6 180°; S4-C5-C6-C7 -89° | 7.77 |
| 5 | C1-C2-S3-S4 -64°; C2-S3-S4-C5 96°; S3-S4-C5-C6 64°; S4-C5-C6-C7 -101° | 7.77 |

## CCSSCc1ccc([N+](=O)[O-])cc1

| conformer | shape | energy above the lowest (kJ/mol) |
| --- | --- | --- |
| 1 | C1-C2-S3-S4 62°; C2-S3-S4-C5 91°; S3-S4-C5-C6 -61°; S4-C5-C6-C7 103°; C8-C9-N10-O11 -1° | 0.00 |
| 2 | C1-C2-S3-S4 178°; C2-S3-S4-C5 92°; S3-S4-C5-C6 -59°; S4-C5-C6-C7 -76°; C8-C9-N10-O11 0° | 1.76 |
| 3 | C1-C2-S3-S4 -72°; C2-S3-S4-C5 109°; S3-S4-C5-C6 -69°; S4-C5-C6-C7 -76°; C8-C9-N10-O11 179° | 5.67 |
| 4 | C1-C2-S3-S4 -67°; C2-S3-S4-C5 -87°; S3-S4-C5-C6 -65°; S4-C5-C6-C7 -77°; C8-C9-N10-O11 0° | 6.22 |
| 5 | C1-C2-S3-S4 65°; C2-S3-S4-C5 -96°; S3-S4-C5-C6 -64°; S4-C5-C6-C7 -77°; C8-C9-N10-O11 -180° | 6.65 |